**Conformers, calculated (gas phase, atoms numbered as in the SMILES, hydrogens last, ±0.1 kcal/mol)**

**C=C[C@@H](O/C=C\c1ccc(N)cc1)OC(C)=O**

conformer: shape | energy above the lowest (kcal/mol)
1: C1-C2-C3-O4 12°; C2-C3-O4-C5 -156°; C3-O4-C5-C6 -174°; C5-C6-C7-C8 -175°; C9-C10-N11-H26 156° | 0.00
2: C1-C2-C3-O4 125°; C2-C3-O4-C5 -165°; C3-O4-C5-C6 -167°; C5-C6-C7-C8 179°; C9-C10-N11-H26 157° | 0.14
3: C1-C2-C3-O4 -130°; C2-C3-O4-C5 -164°; C3-O4-C5-C6 -163°; C5-C6-C7-C8 0°; C9-C10-N11-H26 -156° | 0.33
4: C1-C2-C3-O4 134°; C2-C3-O4-C5 -168°; C3-O4-C5-C6 180°; C5-C6-C7-C8 -179°; C9-C10-N11-H26 -156° | 0.70
5: C1-C2-C3-O4 105°; C2-C3-O4-C5 51°; C3-O4-C5-C6 110°; C5-C6-C7-C8 -155°; C9-C10-N11-H26 -27° | 1.19

**C=C[C@@H](O/C=C\c1ccc(N)cc1)OC(F)(F)F**

1: C1-C2-C3-O4 -136°; C2-C3-O4-C5 57°; C3-O4-C5-C6 -177°; C5-C6-C7-C8 175°; C9-C10-N11-H27 -27° | 0.00
2: C1-C2-C3-O4 127°; C2-C3-O4-C5 -170°; C3-O4-C5-C6 178°; C5-C6-C7-C8 180°; C9-C10-N11-H27 -26° | 0.14
3: C1-C2-C3-O4 126°; C2-C3-O4-C5 -170°; C3-O4-C5-C6 -177°; C5-C6-C7-C8 178°; C9-C10-N11-H27 26° | 0.17
4: C1-C2-C3-O4 125°; C2-C3-O4-C5 -170°; C3-O4-C5-C6 169°; C5-C6-C7-C8 2°; C9-C10-N11-H27 27° | 0.18

**C=C[C@@H](O/C=C/c1ccc(OC)cc1)C(C)C**

1: C1-C2-C3-O4 141°; C2-C3-O4-C5 -76°; C3-O4-C5-C6 3°; C5-C6-C7-C8 26°; C9-C10-O11-C12 0° | 0.00
2: C1-C2-C3-O4 119°; C2-C3-O4-C5 -70°; C3-O4-C5-C6 170°; C5-C6-C7-C8 160°; C9-C10-O11-C12 180° | 0.22
3: C1-C2-C3-O4 129°; C2-C3-O4-C5 -67°; C3-O4-C5-C6 163°; C5-C6-C7-C8 -21°; C9-C10-O11-C12 -180° | 0.45
4: C1-C2-C3-O4 128°; C2-C3-O4-C5 -67°; C3-O4-C5-C6 172°; C5-C6-C7-C8 161°; C9-C10-O11-C12 180° | 0.58
5: C1-C2-C3-O4 1°; C2-C3-O4-C5 -154°; C3-O4-C5-C6 -1°; C5-C6-C7-C8 -30°; C9-C10-O11-C12 0° | 0.90